Vibrations of N#CC[C@@H]1CSC[C@@H](Cl)[C@@H]1Cl, C7H9Cl2NS, calculated (gas phase, harmonic):

Frequencies (harmonic, cm-1): 49, 79, 107, 139, 175, 214, 218, 283, 309, 331, 367, 368, 418, 508, 559, 655, 682, 739, 762, 777, 844, 879, 935, 950, 967, 1018, 1078, 1097, 1147, 1160, 1218, 1219, 1236, 1264, 1291, 1301, 1330, 1340, 1371, 1390, 1402, 1458, 1469, 1479, 2298, 3050, 3060, 3062, 3067, 3103, 3109, 3113, 3116, 3129
Zero-point energy: 398.9 kJ/mol
Entropy at 298.15 K (vibrations below 60 cm^-1 counted as 60): 441.1 J/(mol K)
Rotational constants (GHz): 0.915, 0.554, 0.512